Computed bonds broken and formed (isolated molecules, 298.15 K, bond dissociation enthalpies in kJ/mol, ±2 kJ/mol)

COc1ccncc1Cl + hydrogen bromide, Br -> COc1c(Cl)cncc1Br + hydrogen, [H][H]: ΔH 78.5 kJ/mol
  broken: C-H in COc1ccncc1Cl 472.4, Br-H in hydrogen bromide, Br 364.7
  formed: C-Br in COc1c(Cl)cncc1Br 323.2, H-H in hydrogen, [H][H] 435.4

O=C(Cc1ccc([N+](=O)[O-])cc1)SCO + ammonia, N -> Nc1ccc(CC(=O)SCO)cc1 + O=[NH+][O-]: ΔH 24.7 kJ/mol
  broken: C-N in O=C(Cc1ccc([N+](=O)[O-])cc1)SCO 307.6, N-H in ammonia, N 448.6
  formed: C-N in Nc1ccc(CC(=O)SCO)cc1 437.0, N-H in O=[NH+][O-] 294.5

CSC(=O)CCl + chloromethane, CCl -> CSC(=O)C(C)Cl + hydrogen chloride, Cl: ΔH -48.0 kJ/mol
  broken: C-H in CSC(=O)CCl 375.1, C-Cl in chloromethane, CCl 349.7
  formed: C-C in CSC(=O)C(C)Cl 341.7, H-Cl in hydrogen chloride, Cl 431.1